# Computed enthalpies of isomers of C16H15NO2S2 (gas phase, 298.15 K, ±0.9 kcal/mol)

isomer,ΔH relative to the lowest isomer listed (kcal/mol)
C[C@H]1Sc2ccccc2[C@@H]1C(=O)CC(=O)Nc1cccs1,0.0
COc1sc2cccc(C(=O)Cc3ccc[nH]3)c2c1SC,25.5